**Bonds broken and formed, computed (isolated molecules, 298.15 K, bond dissociation enthalpies in kJ/mol, ±2 kJ/mol)**

COC(=O)CC1CCC1 + ClCl (chlorine) -> COC(=O)CCl + ClC1CCC1 (chlorocyclobutane); broken C-C in COC(=O)CC1CCC1 364.3, Cl-Cl in ClCl (chlorine) 242.0; formed C-Cl in COC(=O)CCl 318.9, C-Cl in ClC1CCC1 (chlorocyclobutane) 365.0; ΔH 606.3 - 683.9 = -77.6 kJ/mol